**Calculated enthalpies of homolysis of CN(C)COB(O)O (isolated molecules, 298.15 K, machine-learned potential, ±0.5 kcal/mol)**

bond: radicals formed, enthalpy of homolysis (kcal/mol)
C-N: methyl radical ([CH3]) + C[N]COB(O)O, 81.1
C-N: C[N]C + [CH2]OB(O)O, 82.7
C-H: [CH2]N(C)COB(O)O + hydrogen atom ([H]), 93.2
C-O: [CH2]N(C)C + [O]B(O)O, 93.3
C-H: CN(C)[CH]OB(O)O + hydrogen atom ([H]), 95.1
O-H: CN(C)COB([O])O + hydrogen atom ([H]), 119.5
B-O: CN(C)C[O] + O[B]O, 136.1
B-O: CN(C)CO[B]O + hydroxyl radical ([OH]), 147.9